Bond lengths and angles of Clc1ccc(N2C=CNC=C2)cc1, computed (gas phase, atoms numbered as in the SMILES, hydrogens last):

bond,length (Å)
Cl1-C2,1.734
C2:C3,1.387
C3:C4,1.387
C4:C5,1.404
C5-N6,1.385
N6-C7,1.412
C7=C8,1.335
C8-N9,1.408
N9-C10,1.408
C10=C11,1.335
C5:C12,1.404
C12:C13,1.387
C13:C2,1.387
C11-N6,1.412
C3-H14,1.080
C4-H15,1.078
C7-H16,1.077
C8-H17,1.078
N9-H18,1.004
C10-H19,1.078
C11-H20,1.077
C12-H21,1.079
C13-H22,1.080

angle,value (degrees)
Cl1-C2-C3,120.0
Cl1-C2-C13,120.0
C3-C2-C13,120.0
C2-C3-C4,120.1
C3-C4-C5,120.9
C4-C5-N6,121.0
C4-C5-C12,118.0
N6-C5-C12,121.0
C5-N6-C7,123.0
C5-N6-C11,122.9
C7-N6-C11,114.1
N6-C7-C8,119.5
C7-C8-N9,120.1
C8-N9-C10,113.4